Dissociation curves, computed (gas phase, molecules kept rigid in the shapes that they have in contact, zero with the same shapes far apart, machine-learned potential, ±0.004 eV):

CC(=S)CCl and CC=O, S···C:

distance (Å),energy (eV)
3.33,-0.125
3.53,-0.205
3.73,-0.223
3.93,-0.212
4.13,-0.189
4.43,-0.151
4.73,-0.117
5.23,-0.077
5.73,-0.052
6.73,-0.026
7.73,-0.015
9.73,-0.006

C#CC[C@@H](O)Cl and N#Cc1ccccc1, H···N:

distance (Å),energy (eV)
1.59,-0.149
1.79,-0.305
1.99,-0.338
2.19,-0.319
2.39,-0.281
2.69,-0.219
2.99,-0.165
3.49,-0.102
3.99,-0.064
4.99,-0.028
5.99,-0.014
7.99,-0.005

C1=NNCC1 and CO, N···H:

distance (Å),energy (eV)
1.63,-0.102
1.83,-0.277
2.03,-0.315
2.23,-0.295
2.43,-0.254
2.73,-0.190
3.03,-0.138
3.53,-0.081
4.03,-0.050
5.03,-0.021
6.03,-0.011
8.03,-0.004

CO[C@@H](C)N and CF, O···C:

distance (Å),energy (eV)
3.01,-0.067
3.21,-0.157
3.41,-0.177
3.61,-0.166
3.81,-0.144
4.11,-0.109
4.41,-0.079
4.91,-0.047
5.41,-0.028
6.41,-0.011
7.41,-0.005
9.41,-0.002

C[C@@H](O)[SiH3] and O, H···O:

distance (Å),energy (eV)
1.53,-0.080
1.73,-0.232
1.93,-0.264
2.13,-0.247
2.33,-0.214
2.63,-0.163
2.93,-0.121
3.43,-0.074
3.93,-0.047
4.93,-0.022
5.93,-0.011
7.93,-0.004

CN(C)[C@@H](O)S and CNC(C)=O, H···O:

distance (Å),energy (eV)
1.38,-0.152
1.58,-0.445
1.78,-0.507
1.98,-0.474
2.18,-0.409
2.48,-0.307
2.78,-0.224
3.28,-0.131
3.78,-0.079
4.78,-0.033
5.78,-0.015
7.78,-0.005